**Conformers, computed (isolated molecules, atoms numbered as in the SMILES, hydrogens last, ±0.1 kcal/mol)**

C=C[C@@]1([P@](CF)CC(C)(C)[C@@H](C)CO)CC[C@@H](S)C1

conformer: shape | ΔE (kcal/mol)
1: C1-C2-C3-P4 109°; C2-C3-P4-C5 -63°; C3-P4-C5-F6 -53°; C3-P4-C7-C8 -141°; P4-C7-C8-C9 65° | 0.00
2: C1-C2-C3-P4 131°; C2-C3-P4-C5 -66°; C3-P4-C5-F6 -62°; C3-P4-C7-C8 -153°; P4-C7-C8-C9 62° | 0.25
3: C1-C2-C3-P4 -103°; C2-C3-P4-C5 -172°; C3-P4-C5-F6 -60°; C3-P4-C7-C8 -154°; P4-C7-C8-C9 -54° | 0.83
4: C1-C2-C3-P4 -82°; C2-C3-P4-C5 -53°; C3-P4-C5-F6 -53°; C3-P4-C7-C8 -152°; P4-C7-C8-C9 63° | 0.99
5: C1-C2-C3-P4 131°; C2-C3-P4-C5 -66°; C3-P4-C5-F6 -59°; C3-P4-C7-C8 -154°; P4-C7-C8-C9 66° | 1.23

NC(=O)c1c(C=O)ccc2c1[C@@H](C(=O)Nc1ccncn1)CSC2

1: H25-N1-C2-O3 -163°; N1-C2-C4-C5 -79°; C4-C5-C6-O7 1°; C11-C12-C13-O14 116°; C12-C13-N15-C16 177°; hydrogen bond N15-H···O3 1.92 Å | 0.00
2: H25-N1-C2-O3 0°; N1-C2-C4-C5 -64°; C4-C5-C6-O7 170°; C11-C12-C13-O14 111°; C12-C13-N15-C16 177°; hydrogen bond N15-H···O3 1.93 Å | 0.41
3: H25-N1-C2-O3 19°; N1-C2-C4-C5 89°; C4-C5-C6-O7 -6°; C11-C12-C13-O14 110°; C12-C13-N15-C16 176° | 2.12
4: H25-N1-C2-O3 -173°; N1-C2-C4-C5 86°; C4-C5-C6-O7 -177°; C11-C12-C13-O14 -168°; C12-C13-N15-C16 179° | 2.45
5: H25-N1-C2-O3 -179°; N1-C2-C4-C5 72°; C4-C5-C6-O7 -174°; C11-C12-C13-O14 153°; C12-C13-N15-C16 -174° | 3.70

NC(=O)NCc1nc([N+](=O)[O-])ncc1Cl

1: H16-N1-C2-O3 155°; N1-C2-N4-C5 -168°; C2-N4-C5-C6 67°; N4-C5-C6-N7 25°; N7-C8-N9-O10 -142° | 0.00
2: H16-N1-C2-O3 16°; N1-C2-N4-C5 165°; C2-N4-C5-C6 -67°; N4-C5-C6-N7 -18°; N7-C8-N9-O10 -149° | 0.35
3: H16-N1-C2-O3 16°; N1-C2-N4-C5 -170°; C2-N4-C5-C6 168°; N4-C5-C6-N7 -5°; N7-C8-N9-O10 -1° | 0.37
4: H16-N1-C2-O3 -153°; N1-C2-N4-C5 14°; C2-N4-C5-C6 -90°; N4-C5-C6-N7 92°; N7-C8-N9-O10 -36°; hydrogen bond N1-H···N7 2.19 Å | 1.68

C[S@@](=O)c1cc(CC(=O)O)[nH]n1

1: C1-S2-C4-C5 -122°; C5-C6-C7-C8 157°; C6-C7-C8-O9 23°; C7-C8-O10-H19 -177°; hydrogen bond N11-H···O9 2.13 Å | 0.00
2: C1-S2-C4-C5 -120°; C5-C6-C7-C8 -158°; C6-C7-C8-O9 -22°; C7-C8-O10-H19 177°; hydrogen bond N11-H···O9 2.12 Å | 0.02
3: C1-S2-C4-C5 -129°; C5-C6-C7-C8 -133°; C6-C7-C8-O9 121°; C7-C8-O10-H19 180° | 2.00